**Computed electron affinities of radicals (isolated molecules, 298.15 K, ±0.5 kcal/mol)**

radical: anion, electron affinity (kcal/mol)
- [NH]CCC(=O)CC(F)(F)F: [NH-]CCC(=O)CC(F)(F)F, 37.7
- [C]#CN1CCC(OC)C1: [C-]#CN1CCC(OC)C1, 44.3
- C=CCCC([NH])(O)c1ccc(Cl)cc1: C=CCCC([NH-])(O)c1ccc(Cl)cc1, 46.1
- [CH2]C(=O)NC(O)C(C)O: [CH2-]C(=O)NC(O)C(C)O, 47.2
- [CH2]C(=O)NCc1ccc([N+](=O)[O-])cc1: [CH2-]C(=O)NCc1ccc([N+](=O)[O-])cc1, 47.7
- O=C([CH]Br)NCC(F)(F)F: O=C([CH-]Br)NCC(F)(F)F, 50.4
- NC[CH]C(=O)CC(F)(F)F: NC[CH-]C(=O)CC(F)(F)F, 54.3
- [CH2]C(=O)c1ccc2cc(C=O)oc2c1: [CH2-]C(=O)c1ccc2cc(C=O)oc2c1, 55.9
- C=CCCC(N)([O])c1ccc(Cl)cc1: C=CCCC(N)([O-])c1ccc(Cl)cc1, 63.5
- CC(=O)NC(O)C(C)[O]: CC(=O)NC(O)C(C)[O-], 63.5
- COC1[C](S(N)(=O)=O)CCC1C(=O)Nc1snnc1O: COC1[C-](S(N)(=O)=O)CCC1C(=O)Nc1snnc1O, 65.5
- NCCC(=O)[CH]C(F)(F)F: NCCC(=O)[CH-]C(F)(F)F, 65.6
- COC1[C](C(=O)Nc2snnc2O)CCC1S(N)(=O)=O: COC1[C-](C(=O)Nc2snnc2O)CCC1S(N)(=O)=O, 68.7
- CC(=O)NC([O])C(C)O: CC(=O)NC([O-])C(C)O, 68.8
- COC1C(C(=O)Nc2snnc2[O])CCC1S(N)(=O)=O: COC1C(C(=O)Nc2snnc2[O-])CCC1S(N)(=O)=O, 70.8
- CSc1nccc([S])n1: CSc1nccc([S-])n1, 74.0
- CC(=O)[N]C(O)C(C)O: CC(=O)[N-]C(O)C(C)O, 75.1
- CC(=O)[N]Cc1ccc([N+](=O)[O-])cc1: CC(=O)[N-]Cc1ccc([N+](=O)[O-])cc1, 75.4
- O=C(CBr)[N]CC(F)(F)F: O=C(CBr)[N-]CC(F)(F)F, 82.5
- [C]#Cc1cccc(C(F)(F)F)n1: [C-]#Cc1cccc(C(F)(F)F)n1, 85.8
- COC1C(C(=O)[N]c2snnc2O)CCC1S(N)(=O)=O: COC1C(C(=O)[N-]c2snnc2O)CCC1S(N)(=O)=O, 90.1
- COC1C(C(=O)Nc2snnc2O)CCC1S([NH])(=O)=O: COC1C(C(=O)Nc2snnc2O)CCC1S([NH-])(=O)=O, 99.3